Bond strengths, calculated (isolated molecules, 298.15 K, ±0.02 eV)

**COCC1OC1SC**

bond	radicals formed	bond dissociation enthalpy (eV)
C-S	COCC1OC1[S] + [CH3] (methyl radical)	3.176
C-S	COCC1[CH]O1 + C[S]	3.393
C-O	C[O] (methoxy radical) + [CH2]C1OC1SC	3.574
C-O	[CH3] (methyl radical) + CSC1OC1C[O]	3.642
C-C	[CH2]OC + CSC1[CH]O1	3.976
C-H	CO[CH]C1OC1SC + [H] (hydrogen atom)	4.032
C-H	[CH2]SC1OC1COC + [H] (hydrogen atom)	4.128
C-H	[CH2]OCC1OC1SC + [H] (hydrogen atom)	4.189
C-H	COCC1O[C]1SC + [H] (hydrogen atom)	4.263
C-H	COC[C]1OC1SC + [H] (hydrogen atom)	4.436

**Cc1nnco1**

bond	radicals formed	bond dissociation enthalpy (eV)
C-H	[CH2]c1nnco1 + [H] (hydrogen atom)	4.026
C-C	[CH3] (methyl radical) + [c]1nnco1	5.058
C-H	Cc1nn[c]o1 + [H] (hydrogen atom)	5.230

**CC(=N)OCC1CO1**

bond	radicals formed	bond dissociation enthalpy (eV)
C-O	CC(=N)[O] + [CH2]C1CO1	3.330
C-C	[CH2]OC(C)=N + [CH]1CO1	4.105
C-H	CC(=N)O[CH]C1CO1 + [H] (hydrogen atom)	4.143
C-C	[CH3] (methyl radical) + N=[C]OCC1CO1	4.145
C-H	[CH2]C(=N)OCC1CO1 + [H] (hydrogen atom)	4.173
C-O	C[C]=N + [O]CC1CO1	4.264
N-H	CC(=[N])OCC1CO1 + [H] (hydrogen atom)	4.265
C-H	CC(=N)OC[C]1CO1 + [H] (hydrogen atom)	4.479
C-H	CC(=N)OCC1[CH]O1 + [H] (hydrogen atom)	4.492

**COCNC(=O)O**

bond	radicals formed	bond dissociation enthalpy (eV)
C-O	C[O] (methoxy radical) + [CH2]NC(=O)O	3.628
C-O	[CH3] (methyl radical) + [O]CNC(=O)O	3.677
C-H	CO[CH]NC(=O)O + [H] (hydrogen atom)	4.151
C-H	[CH2]OCNC(=O)O + [H] (hydrogen atom)	4.202
C-N	[CH2]OC + [NH]C(=O)O	4.236
C-N	COC[NH] + O=[C]O	4.443
C-O	COCN[C]=O + [OH] (hydroxyl radical)	4.747
N-H	COC[N]C(=O)O + [H] (hydrogen atom)	4.779
O-H	COCNC([O])=O + [H] (hydrogen atom)	4.787